Computed positions (Å) and forces (kcal/mol/Å, ±0.2), distorted molecules. Atoms in the order of the SMILES, hydrogens last

C#CC/C=C/O[C@H](C=C)CO

Energy above the relaxed shape: 77.7 kcal/mol

atom x y z Fx Fy Fz
C1 1.581 0.438 3.646 -271.4 -53.7 -62.5
C2 0.194 0.165 3.338 606.0 119.6 142.6
C3 -0.972 -0.063 3.064 -299.1 -58.4 -70.1
C4 -1.234 -0.301 1.603 -14.2 -4.0 -12.8
C5 -0.287 -0.292 0.669 1.5 0.2 0.0
O6 -0.577 -0.550 -0.638 -1.1 0.1 2.2
C7 0.497 -0.324 -1.546 0.8 0.2 -0.8
C8 0.699 1.129 -1.852 -0.1 -0.1 -0.1
C9 -0.118 2.102 -1.458 0.4 0.3 -0.2
C10 0.138 -1.108 -2.794 -0.5 0.4 0.1
O11 0.040 -2.490 -2.532 0.1 0.0 0.1
H12 2.596 0.640 3.883 2.6 0.6 1.3
H13 -1.581 0.775 3.412 -12.9 1.1 -0.8
H14 -1.300 -0.931 3.641 -12.1 -5.6 0.2
H15 -2.258 -0.494 1.313 -0.2 -0.1 -0.3
H16 0.753 -0.093 0.898 0.2 0.1 0.6
H17 1.413 -0.751 -1.122 0.1 -0.1 0.1
H18 1.573 1.359 -2.451 -0.1 -0.1 0.1
H19 0.073 3.131 -1.725 0.0 -0.2 0.1
H20 -0.989 1.889 -0.855 -0.4 0.1 0.2
H21 -0.799 -0.707 -3.194 0.3 -0.2 0.1
H22 0.916 -0.980 -3.543 0.0 0.1 -0.1
H23 -0.586 -2.588 -1.810 -0.1 -0.1 0.1

OB(O)/N=C/C=C/[C@H]1CO1

Energy above the relaxed shape: 246.6 kcal/mol

atom x y z Fx Fy Fz
O1 2.867 -1.363 -3.315 74.8 2.3 75.4
B2 1.675 -1.035 -2.801 -106.4 -3.0 -94.0
O3 0.528 -0.914 -3.883 123.9 5.3 0.9
N4 1.291 -1.058 -1.482 -30.2 0.4 148.0
C5 0.365 -0.472 -0.679 170.7 41.2 -710.7
C6 -0.025 -0.395 0.389 56.5 -198.0 433.2
C7 -0.795 0.297 0.996 -206.7 188.3 150.4
C8 -1.314 0.396 2.483 -26.3 125.9 -165.1
C9 -1.530 1.814 2.941 9.3 -525.1 298.7
O10 -2.677 0.723 2.533 36.1 17.1 -4.2
H11 3.520 -1.447 -2.471 -49.2 3.8 -71.7
H12 1.169 -0.850 -4.714 -55.5 -6.6 51.4
H13 -0.240 0.306 -1.584 18.9 -30.7 63.8
H14 0.577 -1.135 1.024 -15.7 7.9 -0.1
H15 -1.294 1.071 0.471 -14.0 17.0 -21.2
H16 -0.946 -0.391 2.878 49.9 -109.9 103.8
H17 -1.809 1.573 4.085 32.5 47.6 -52.2
H18 -1.686 2.551 2.612 -68.6 416.6 -206.5

C[S@](=O)N1CCN=N1

Energy above the relaxed shape: 6.0 kcal/mol

atom x y z Fx Fy Fz
C1 -0.760 2.452 -0.057 -2.1 1.6 2.0
S2 -1.075 0.948 0.850 0.9 2.1 -12.4
O3 -0.533 1.129 2.198 4.9 -3.7 -5.8
N4 0.122 0.011 -0.094 6.8 20.1 116.0
C5 0.382 -1.306 0.589 2.0 1.1 -22.3
C6 0.850 -2.027 -0.664 -0.2 -2.2 1.0
N7 0.206 -1.266 -1.761 2.3 -23.6 -26.3
N8 -0.171 -0.160 -1.345 -13.7 -6.7 -49.7
H9 -0.957 2.280 -1.112 0.1 -0.4 0.0
H10 0.276 2.728 0.119 0.1 0.1 -0.1
H11 -1.439 3.199 0.348 0.4 0.7 -0.5
H12 -0.543 -1.734 0.985 -0.8 3.3 -0.3
H13 1.126 -1.251 1.374 -0.8 7.7 -1.5
H14 0.562 -3.071 -0.728 0.0 -0.1 -1.2
H15 1.928 -1.944 -0.811 0.1 0.1 1.0